Conformers, computed (gas phase, atoms numbered as in the SMILES, hydrogens last, ±0.1 kcal/mol)

CSc1ccc2cc(-c3ccccc3)oc2c1

conformer,shape,energy above the lowest (kcal/mol)
1,C1-S2-C3-C4 -180°; C7-C8-C9-C10 -179°,0.00
2,C1-S2-C3-C4 -4°; C7-C8-C9-C10 177°,0.60
3,C1-S2-C3-C4 -65°; C7-C8-C9-C10 0°,0.87
4,C1-S2-C3-C4 -96°; C7-C8-C9-C10 5°,0.96

N[C@](O)(CB(O)O)c1ccc(Cl)cc1

conformer,shape,energy above the lowest (kcal/mol)
1,H15-N1-C2-O3 -54°; N1-C2-O3-H17 -51°; N1-C2-C4-B5 177°; C2-C4-B5-O6 -32°; C4-B5-O6-H20 2°; hydrogen bond O6-H···O3 1.96 Å,0.00
2,H15-N1-C2-O3 -59°; N1-C2-O3-H17 69°; N1-C2-C4-B5 -55°; C2-C4-B5-O6 -55°; C4-B5-O6-H20 6°,1.48
3,H15-N1-C2-O3 -60°; N1-C2-O3-H17 -164°; N1-C2-C4-B5 -177°; C2-C4-B5-O6 141°; C4-B5-O6-H20 178°; hydrogen bond O3-H···O7 1.99 Å,3.60
4,H15-N1-C2-O3 -169°; N1-C2-O3-H17 -161°; N1-C2-C4-B5 56°; C2-C4-B5-O6 151°; C4-B5-O6-H20 -2°; hydrogen bond O7-H···N1 1.93 Å,4.66